Calculated reaction enthalpies from bond strengths (gas phase, 298.15 K, bond dissociation enthalpies in kJ/mol, machine-learned potential, ±2 kJ/mol):

O=CCCCc1ccc([N+](=O)[O-])cc1 + ClCl -> O=CCCCl + O=[N+]([O-])c1ccc(CCl)cc1; broken C-C in O=CCCCc1ccc([N+](=O)[O-])cc1 323.0, Cl-Cl in ClCl 242.0; formed C-Cl in O=CCCCl 351.0, C-Cl in O=[N+]([O-])c1ccc(CCl)cc1 293.2; ΔH 565.0 - 644.2 = -79.2 kJ/mol

NCCc1cccc(Cl)c1 + S -> NS + CCc1cccc(Cl)c1; broken N-C in NCCc1cccc(Cl)c1 363.3, S-H in S 380.5; formed N-S in NS 278.6, C-H in CCc1cccc(Cl)c1 426.1; ΔH 743.8 - 704.7 = 39.1 kJ/mol

CNC(=O)COS(=O)(=O)O + S -> CS + NC(=O)COS(=O)(=O)O; broken C-N in CNC(=O)COS(=O)(=O)O 415.4, S-H in S 380.5; formed C-S in CS 311.1, N-H in NC(=O)COS(=O)(=O)O 484.5; ΔH 795.9 - 795.6 = 0.3 kJ/mol